# Reaction thermochemistry, calculated (isolated molecules, 298.15 K, machine-learned potential, ±4 kJ/mol)

reaction	type	heat of reaction (kJ/mol)	Gibbs energy of reaction (kJ/mol)
CC(C)C(N)C(=O)OCc1ccccc1 + ClCl = CC(CCl)C(N)C(=O)OCc1ccccc1 + Cl	chlorination of a saturated carbon	-121	-117
CC(C)C(N)C(=O)OCc1ccccc1 + ClCl = CC(C)C(N)C(=O)OCc1ccccc1Cl + Cl	chlorination of the aromatic ring	-121	-118
CC(C)C(N)C(=O)OCc1ccccc1 + ClCl = CC(C)C(N)(Cl)C(=O)OCc1ccccc1 + Cl	chlorination of a saturated carbon	-136	-131
CC(C)C(N)C(=O)OCc1ccccc1 + ClCl = CC(C)C(N)C(=O)OCc1ccc(Cl)cc1 + Cl	chlorination of the aromatic ring	-120	-118